Electron affinities of radicals (computed, gas phase, 298.15 K, from a machine-learned potential, ±2 kJ/mol)

radical: anion; electron affinity (kJ/mol)
O=C([CH]C1CCC1)ON=CO: O=C([CH-]C1CCC1)ON=CO; 196.6
O=C([CH]C1CCC1)ON=Cc1ccc(F)cc1: O=C([CH-]C1CCC1)ON=Cc1ccc(F)cc1; 197.8
O=C([CH]C(F)F)ON=Cc1ccc(F)cc1: O=C([CH-]C(F)F)ON=Cc1ccc(F)cc1; 276.0
[O]C=NOC(=O)CC1CCC1: O=C(CC1CCC1)ON=C[O-]; 301.3